## Calculated reaction enthalpies from bond strengths (isolated molecules, 298.15 K, bond dissociation enthalpies in kJ/mol, ±2 kJ/mol)

CCC(=O)NCS + ClCl (chlorine) -> Cl (hydrogen chloride) + O=C(CCCl)NCS: ΔH -118.6 kJ/mol
  broken: H-C in CCC(=O)NCS 424.6, Cl-Cl in ClCl (chlorine) 242.0
  formed: H-Cl in Cl (hydrogen chloride) 431.1, C-Cl in O=C(CCCl)NCS 354.1